Relaxed molecules: calculated positions (Å); atoms in no particular order

H1: at (-1.200, -2.495, 1.929)
H2: at (-0.515, -0.562, 2.955)
C3: at (-0.174, -0.194, 0.871)
C4: at (-1.517, -2.185, 0.935)
F5: at (0.947, 1.448, -3.470)
H6: at (0.342, -0.098, -1.696)
N7: at (0.645, 0.568, 0.278)
O8: at (2.009, 1.120, -1.542)
H9: at (-1.839, 0.264, 2.140)
C10: at (1.417, 2.009, -2.343)
O11: at (-0.528, -1.379, 0.301)
F12: at (2.310, 2.922, -2.687)
F13: at (0.379, 2.626, -1.776)
H14: at (-1.628, -3.060, 0.304)
C15: at (1.143, 0.122, -0.989)
H16: at (-2.469, -1.662, 0.997)
H17: at (1.770, -0.761, -0.884)
H18: at (-0.338, 1.138, 2.483)
C19: at (-0.754, 0.181, 2.195)

SMILES: CO/C(C)=N\COC(F)(F)F


H1: at (-3.340, -1.097, -0.947)
C2: at (2.070, 2.005, -0.712)
C3: at (0.631, 0.229, -1.454)
C4: at (-2.001, -0.895, 0.443)
H5: at (3.062, 1.692, 1.163)
H6: at (0.961, 2.046, -2.549)
C7: at (1.196, 1.480, -1.659)
H8: at (-0.090, -2.259, -1.002)
C9: at (-0.863, -1.784, 0.936)
Cl10: at (-4.452, 0.178, 0.879)
C11: at (2.692, 3.345, -0.968)
C12: at (2.380, 1.283, 0.433)
C13: at (0.931, -0.512, -0.310)
F14: at (3.357, 3.806, 0.094)
C15: at (1.809, 0.031, 0.627)
H16: at (-1.612, 0.099, 0.206)
C17: at (0.292, -1.849, -0.067)
F18: at (3.561, 3.300, -1.989)
H19: at (2.058, -0.535, 1.516)
H20: at (-0.494, -1.381, 1.882)
H21: at (1.023, -2.552, 0.333)
H22: at (-0.053, -0.180, -2.185)
C23: at (-3.068, -0.767, 1.509)
H24: at (-2.689, -0.236, 2.377)
F25: at (1.771, 4.264, -1.292)
H26: at (-1.821, -3.373, 0.437)
O27: at (-2.505, -1.522, -0.725)
H28: at (-3.450, -1.739, 1.801)
O29: at (-1.347, -3.082, 1.223)

SMILES: O[C@@H](CCl)[C@@H](O)Cc1ccc(C(F)(F)F)cc1


H1: at (-0.178, -0.436, 2.422)
H2: at (-1.072, 1.135, 2.098)
C3: at (-2.215, 0.249, -0.096)
C4: at (1.578, -0.568, -1.345)
H5: at (1.347, -1.332, 0.596)
H6: at (2.302, 0.145, 0.490)
C7: at (1.423, -0.367, 0.095)
O8: at (-3.175, 0.629, 0.526)
C9: at (0.189, 0.440, 0.408)
H10: at (0.145, 1.421, -0.050)
C11: at (1.673, -0.705, -2.537)
N12: at (-1.066, -0.291, 0.474)
H13: at (1.767, -0.837, -3.587)
C14: at (-0.541, 0.281, 1.699)
H15: at (-2.178, 0.239, -1.193)

SMILES: C#CC[C@@H]1CN1C=O


C1: at (-0.771, 2.910, 1.161)
H2: at (-0.615, 3.920, 0.793)
H3: at (-1.842, 2.690, 1.171)
C4: at (0.505, -0.160, -0.310)
H5: at (-0.531, -1.950, 0.464)
H6: at (1.316, -3.336, -0.766)
H7: at (0.248, 0.550, 1.695)
H8: at (-0.387, 2.836, 2.183)
N9: at (1.441, -2.535, -0.159)
O10: at (-0.597, -2.332, -2.526)
C11: at (0.269, -1.694, -0.237)
O12: at (-0.081, 2.036, 0.296)
H13: at (-1.260, 0.407, 0.760)
H14: at (1.565, 0.084, -0.365)
C15: at (-0.260, -1.551, -1.675)
N16: at (-0.145, -0.193, -1.625)
H17: at (-0.238, 0.509, -2.340)
H18: at (1.588, -2.886, 0.776)
C19: at (-0.202, 0.694, 0.704)

SMILES: COC[C@@H]1NC(=O)[C@H]1N


B1: at (0.944, -1.499, 1.042)
H2: at (-0.979, 1.799, -1.625)
H3: at (1.256, 2.463, 1.201)
H4: at (1.496, -3.167, 1.834)
H5: at (-1.508, -0.316, 0.505)
H6: at (0.656, 0.112, -1.810)
C7: at (-1.187, 0.679, 0.206)
H8: at (-1.882, 1.407, 0.626)
H9: at (-0.483, -0.339, -2.878)
N10: at (-0.299, -0.215, -1.892)
C11: at (1.094, 0.050, 1.124)
H12: at (-0.068, -1.607, -0.640)
H13: at (-2.221, 0.549, -1.664)
H14: at (2.010, 0.435, 1.568)
O15: at (0.369, 2.310, 0.864)
C16: at (-1.215, 0.779, -1.316)
C17: at (0.173, 0.959, 0.765)
O18: at (0.228, -2.170, 0.100)
O19: at (1.613, -2.228, 1.988)

SMILES: NCC/C(O)=C\B(O)O


H1: at (2.010, -1.750, -3.220)
H2: at (-2.963, 1.864, 2.561)
C3: at (1.521, -1.783, -2.256)
C4: at (1.662, -0.715, -1.375)
H5: at (-0.888, 0.470, 2.674)
H6: at (1.356, 0.060, 1.830)
C7: at (-2.362, 2.798, 0.729)
C8: at (-0.387, 2.178, -0.156)
H9: at (-0.465, -3.774, -0.372)
H10: at (2.005, 1.050, 0.529)
F11: at (0.512, 2.321, -1.137)
C12: at (1.040, -0.739, -0.130)
C13: at (-0.092, 1.260, 0.855)
H14: at (2.250, 0.147, -1.659)
H15: at (0.646, -3.715, -2.584)
C16: at (0.131, -2.918, -0.657)
N17: at (-1.451, 2.928, -0.247)
C18: at (0.274, -1.851, 0.220)
H19: at (-0.218, -1.880, 1.185)
C20: at (-1.049, 1.155, 1.853)
H21: at (-3.241, 3.421, 0.639)
C22: at (0.756, -2.886, -1.901)
C23: at (1.161, 0.428, 0.823)
C24: at (-2.205, 1.931, 1.794)

SMILES: Fc1ncccc1Cc1ccccc1